**Enthalpies of homolysis (computed, isolated molecules, 298.15 K, from a machine-learned potential, ±2 kJ/mol)**

CS(=O)(=O)CSCC(F)(F)F

bond: radicals formed; enthalpy of homolysis (kJ/mol)
C-S: C[S](=O)=O + [CH2]SCC(F)(F)F; 274.6
C-S: methyl radical, [CH3] + O=[S](=O)CSCC(F)(F)F; 304.7
C-S: CS(=O)(=O)C[S] + [CH2]C(F)(F)F; 322.4
C-S: [CH2]S(C)(=O)=O + FC(F)(F)C[S]; 324.2
C-C: [CH2]SCS(C)(=O)=O + F[C](F)F; 389.6
C-H: CS(=O)(=O)[CH]SCC(F)(F)F + hydrogen atom, [H]; 398.2
C-H: CS(=O)(=O)CS[CH]C(F)(F)F + hydrogen atom, [H]; 406.2
C-H: [CH2]S(=O)(=O)CSCC(F)(F)F + hydrogen atom, [H]; 438.9
C-F: CS(=O)(=O)CSC[C](F)F + fluorine atom, [F]; 533.3

Cc1ccc2cc(C#N)oc2c1

C-H: [CH2]c1ccc2cc(C#N)oc2c1 + hydrogen atom, [H]; 371.2
C-C: methyl radical, [CH3] + N#Cc1cc2cc[c]cc2o1; 434.8
C-H: Cc1[c]cc2cc(C#N)oc2c1 + hydrogen atom, [H]; 473.8
C-H: Cc1c[c]c2cc(C#N)oc2c1 + hydrogen atom, [H]; 475.7
C-H: Cc1[c]c2oc(C#N)cc2cc1 + hydrogen atom, [H]; 483.3
C-H: Cc1ccc2[c]c(C#N)oc2c1 + hydrogen atom, [H]; 506.3
C-C: Cc1ccc2c[c]oc2c1 + [C]#N; 577.0

COC(=O)CCCCCC(N)=O

C-C: [CH2]C(=O)OC + [CH2]CCCC(N)=O; 363.3
C-C: [CH2]CCCC(=O)OC + [CH2]C(N)=O; 364.0
C-O: methyl radical, [CH3] + NC(=O)CCCCCC([O])=O; 367.3
C-C: [CH2]CCCCC(=O)OC + N[C]=O; 369.0
C-C: [CH2]CC(=O)OC + [CH2]CCC(N)=O; 377.9
C-C: [CH2]CCC(=O)OC + [CH2]CC(N)=O; 378.5
C-H: COC(=O)CCCC[CH]C(N)=O + hydrogen atom, [H]; 393.5
C-H: COC(=O)[CH]CCCCC(N)=O + hydrogen atom, [H]; 394.0
C-C: CO[C]=O + [CH2]CCCCC(N)=O; 396.2
C-H: COC(=O)CC[CH]CCC(N)=O + hydrogen atom, [H]; 406.5
C-H: COC(=O)CCC[CH]CC(N)=O + hydrogen atom, [H]; 407.2
C-H: COC(=O)C[CH]CCCC(N)=O + hydrogen atom, [H]; 407.8
C-N: COC(=O)CCCCC[C]=O + amino radical, [NH2]; 414.5
C-H: [CH2]OC(=O)CCCCCC(N)=O + hydrogen atom, [H]; 417.8
C-O: methoxy radical, C[O] + NC(=O)CCCCC[C]=O; 419.7
N-H: COC(=O)CCCCCC([NH])=O + hydrogen atom, [H]; 473.6

C[Si](C)(C)c1nc(N)no1

C-Si: methyl radical, [CH3] + C[Si](C)c1nc(N)no1; 385.6
N-H: C[Si](C)(C)c1nc([NH])no1 + hydrogen atom, [H]; 409.4
C-H: [CH2][Si](C)(C)c1nc(N)no1 + hydrogen atom, [H]; 425.9
C-Si: C[Si](C)C + Nc1n[c]on1; 470.7
C-N: C[Si](C)(C)c1n[c]no1 + amino radical, [NH2]; 477.2